Torsional energies (computed, gas phase, the rest relaxed at each angle, atoms numbered as in the SMILES, hydrogens last, ±0.4 kJ/mol)

C[S@@](=O)/C=C/Br

C1-S2-C4-C5 angle (degrees): energy (kJ/mol)
- 0: 18
- 60: 18
- 120: 7
- 180: 18
- 240: 0
- 300: 19

CC(C)[C@@H]1NC(=O)NC1=O

C1-C2-C4-N5 angle (degrees): energy (kJ/mol)
- 0: 29
- 60: 2
- 120: 22
- 180: 4
- 240: 19
- 300: 0